Bond strengths, calculated (gas phase, 298.15 K, some bonds left out, machine-learned potential, ±0.6 kcal/mol)

O=CC(Br)CCC(=O)O

bond: radicals formed | bond dissociation enthalpy (kcal/mol)
- C-Br: O=C[CH]CCC(=O)O + [Br] | 60.9
- C-C: [CH]=O + O=C(O)CC[CH]Br | 81.5
- C-C: O=C[CH]Br + [CH2]CC(=O)O | 82.8
- C-C: [CH2]C(Br)C=O + [CH2]C(=O)O | 85.3
- C-H: O=C[C](Br)CCC(=O)O + [H] | 88.7
- C-H: O=[C]C(Br)CCC(=O)O + [H] | 91.0
- C-C: [CH2]CC(Br)C=O + O=[C]O | 94.2
- C-H: O=CC(Br)C[CH]C(=O)O + [H] | 95.1
- C-H: O=CC(Br)[CH]CC(=O)O + [H] | 98.0
- C-O: O=[C]CCC(Br)C=O + [OH] | 110.6
- O-H: [O]C(=O)CCC(Br)C=O + [H] | 111.3

CN(COc1nnno1)c1cccnn1

- C-O: [CH2]N(C)c1cccnn1 + [O]c1nnno1 | 71.0
- C-N: [CH3] + c1cnnc([N]COc2nnno2)c1 | 77.8
- C-N: C[N]c1cccnn1 + [CH2]Oc1nnno1 | 82.3
- C-H: [CH2]N(COc1nnno1)c1cccnn1 + [H] | 94.5
- C-H: CN([CH]Oc1nnno1)c1cccnn1 + [H] | 98.5
- C-N: C[N]COc1nnno1 + [c]1cccnn1 | 99.9
- C-H: CN(COc1nnno1)c1[c]ccnn1 + [H] | 110.0
- C-H: CN(COc1nnno1)c1cc[c]nn1 + [H] | 110.2
- C-H: CN(COc1nnno1)c1c[c]cnn1 + [H] | 111.6

C=Cc1cc(C=O)cc(NC(C)=O)c1

- C-N: C=Cc1cc([NH])cc(C=O)c1 + C[C]=O | 84.6
- C-C: C=Cc1cc(C=O)cc(N[C]=O)c1 + [CH3] | 88.5
- C-H: C=Cc1cc([C]=O)cc(NC(C)=O)c1 + [H] | 91.3
- N-H: C=Cc1cc(C=O)cc([N]C(C)=O)c1 + [H] | 97.8
- C-H: [CH2]C(=O)Nc1cc(C=C)cc(C=O)c1 + [H] | 97.9
- C-C: C=Cc1c[c]cc(NC(C)=O)c1 + [CH]=O | 99.7
- C-H: C=[C]c1cc(C=O)cc(NC(C)=O)c1 + [H] | 103.8
- C-N: C=Cc1c[c]cc(C=O)c1 + CC([NH])=O | 110.6
- C-H: [CH]=Cc1cc(C=O)cc(NC(C)=O)c1 + [H] | 111.1
- C-H: C=Cc1[c]c(NC(C)=O)cc(C=O)c1 + [H] | 112.3
- C-H: C=Cc1[c]c(C=O)cc(NC(C)=O)c1 + [H] | 113.8
- C-H: C=Cc1cc(C=O)[c]c(NC(C)=O)c1 + [H] | 114.8
- C-C: [CH]=C + CC(=O)Nc1c[c]cc(C=O)c1 | 116.4

COC(=O)c1cc(C(=O)O)c(C#N)o1

- C-O: [CH3] + N#Cc1oc(C([O])=O)cc1C(=O)O | 90.9
- C-H: [CH2]OC(=O)c1cc(C(=O)O)c(C#N)o1 + [H] | 99.9
- C-O: C[O] + N#Cc1oc([C]=O)cc1C(=O)O | 101.3
- C-O: COC(=O)c1cc([C]=O)c(C#N)o1 + [OH] | 110.2
- C-C: COC(=O)c1c[c]c(C#N)o1 + O=[C]O | 111.9
- O-H: COC(=O)c1cc(C([O])=O)c(C#N)o1 + [H] | 111.9
- C-C: CO[C]=O + N#Cc1o[c]cc1C(=O)O | 113.1
- C-H: COC(=O)c1[c]c(C(=O)O)c(C#N)o1 + [H] | 123.3
- C-C: COC(=O)c1cc(C(=O)O)[c]o1 + [C]#N | 135.6

FC(F)C1CCSC(C(F)(F)F)C1

- C-C: FC(F)C1C[CH]SCC1 + F[C](F)F | 90.8
- C-H: FC(F)C1CCS[C](C(F)(F)F)C1 + [H] | 92.6
- C-C: F[CH]F + FC(F)(F)C1C[CH]CCS1 | 94.3
- C-H: FC(F)C1C[CH]SC(C(F)(F)F)C1 + [H] | 94.5
- C-H: FC(F)[C]1CCSC(C(F)(F)F)C1 + [H] | 99.0
- C-H: FC(F)C1[CH]CSC(C(F)(F)F)C1 + [H] | 99.7
- C-H: FC(F)C1[CH]C(C(F)(F)F)SCC1 + [H] | 99.8
- C-H: F[C](F)C1CCSC(C(F)(F)F)C1 + [H] | 101.4
- C-F: [F] + F[CH]C1CCSC(C(F)(F)F)C1 | 121.3
- C-F: F[C](F)C1CC(C(F)F)CCS1 + [F] | 125.8

CC(=O)CS(=O)(=O)NCF

- C-S: [CH2]C(C)=O + O=[S](=O)NCF | 69.2
- N-S: CC(=O)C[S](=O)=O + [NH]CF | 77.1
- C-C: C[C]=O + [CH2]S(=O)(=O)NCF | 84.9
- C-C: [CH3] + O=[C]CS(=O)(=O)NCF | 86.5
- C-H: [CH2]C(=O)CS(=O)(=O)NCF + [H] | 96.3
- C-H: CC(=O)[CH]S(=O)(=O)NCF + [H] | 97.2
- C-N: CC(=O)CS([NH])(=O)=O + [CH2]F | 97.5
- C-H: CC(=O)CS(=O)(=O)N[CH]F + [H] | 101.1
- N-H: CC(=O)CS(=O)(=O)[N]CF + [H] | 108.0
- C-F: [CH2]NS(=O)(=O)CC(C)=O + [F] | 112.2

C=CCCC(=O)N(C)Cc1cccs1

- C-C: [CH2]C=C + [CH2]C(=O)N(C)Cc1cccs1 | 72.1
- C-N: C=CCCC(=O)[N]C + [CH2]c1cccs1 | 75.4
- C-H: C=CCCC(=O)N(C)[CH]c1cccs1 + [H] | 84.0
- C-H: C=C[CH]CC(=O)N(C)Cc1cccs1 + [H] | 86.2
- C-C: [CH2]CC=C + CN([C]=O)Cc1cccs1 | 86.2
- C-N: C=CCCC(=O)[N]Cc1cccs1 + [CH3] | 89.1
- C-N: C=CCC[C]=O + C[N]Cc1cccs1 | 91.8
- C-H: [CH2]N(Cc1cccs1)C(=O)CCC=C + [H] | 92.6
- C-H: C=CC[CH]C(=O)N(C)Cc1cccs1 + [H] | 94.7
- C-C: [CH2]N(C)C(=O)CCC=C + [c]1cccs1 | 99.9
- C-C: [CH]=C + [CH2]CC(=O)N(C)Cc1cccs1 | 100.7
- C-H: C=[C]CCC(=O)N(C)Cc1cccs1 + [H] | 107.6
- C-H: [CH]=CCCC(=O)N(C)Cc1cccs1 + [H] | 110.8
- C-H: C=CCCC(=O)N(C)Cc1[c]ccs1 + [H] | 115.1
- C-H: C=CCCC(=O)N(C)Cc1c[c]cs1 + [H] | 115.2
- C-H: C=CCCC(=O)N(C)Cc1cc[c]s1 + [H] | 117.6

CB(C)CC1CC1

- C-H: CB(C)[CH]C1CC1 + [H] | 87.0
- C-C: [CH2]B(C)C + [CH]1CC1 | 90.9
- C-H: [CH2]B(C)CC1CC1 + [H] | 96.2
- C-B: C[B]C + [CH2]C1CC1 | 98.2
- C-H: CB(C)C[C]1CC1 + [H] | 105.2
- C-H: CB(C)CC1[CH]C1 + [H] | 108.4